Conformers, calculated (gas phase, atoms numbered as in the SMILES, hydrogens last, ±0.4 kJ/mol)

CC(=O)N[C@H]1C[C@@H](C(N)=O)[C@H](CO)N1

conformer,shape,ΔE (kJ/mol)
1,C1-C2-N4-C5 177°; C2-N4-C5-C6 -175°; C6-C7-C8-N9 -151°; C7-C8-N9-H23 7°; C7-C11-C12-O13 -59°; hydrogen bond N4-H···O10 2.02 Å; hydrogen bond O13-H···N14 2.27 Å,0.00
2,C1-C2-N4-C5 176°; C2-N4-C5-C6 -176°; C6-C7-C8-N9 -149°; C7-C8-N9-H23 -179°; C7-C11-C12-O13 -59°; hydrogen bond N4-H···O10 2.02 Å; hydrogen bond O13-H···N14 2.26 Å,0.98
3,C1-C2-N4-C5 180°; C2-N4-C5-C6 -65°; C6-C7-C8-N9 -155°; C7-C8-N9-H23 -174°; C7-C11-C12-O13 -53°,33.00
4,C1-C2-N4-C5 174°; C2-N4-C5-C6 67°; C6-C7-C8-N9 -55°; C7-C8-N9-H23 175°; C7-C11-C12-O13 -61°; hydrogen bond N14-H···O13 2.27 Å,34.01

CC(=O)N[C@H]1C[C@H](C)[C@H]1/C=C/n1ncc2c1OCC2

conformer,shape,ΔE (kJ/mol)
1,C1-C2-N4-C5 165°; C2-N4-C5-C6 -170°; C7-C9-C10-C11 -154°; C10-C11-N12-N13 7°,0.00
2,C1-C2-N4-C5 172°; C2-N4-C5-C6 -179°; C7-C9-C10-C11 -145°; C10-C11-N12-N13 6°,0.79
3,C1-C2-N4-C5 178°; C2-N4-C5-C6 110°; C7-C9-C10-C11 -141°; C10-C11-N12-N13 5°,1.27
4,C1-C2-N4-C5 173°; C2-N4-C5-C6 178°; C7-C9-C10-C11 -142°; C10-C11-N12-N13 -172°,2.20
5,C1-C2-N4-C5 172°; C2-N4-C5-C6 76°; C7-C9-C10-C11 -137°; C10-C11-N12-N13 2°,4.28

CC(=O)N[C@H]1C[C@@H](C)[C@H]1/C=C\n1ncc2c1OCC2

conformer,shape,ΔE (kJ/mol)
1,C1-C2-N4-C5 173°; C2-N4-C5-C6 140°; C7-C9-C10-C11 170°; C10-C11-N12-N13 -160°,0.00
2,C1-C2-N4-C5 163°; C2-N4-C5-C6 142°; C7-C9-C10-C11 179°; C10-C11-N12-N13 1°,10.82
3,C1-C2-N4-C5 175°; C2-N4-C5-C6 56°; C7-C9-C10-C11 -163°; C10-C11-N12-N13 -39°; hydrogen bond N4-H···N13 2.17 Å,11.23
4,C1-C2-N4-C5 -16°; C2-N4-C5-C6 148°; C7-C9-C10-C11 170°; C10-C11-N12-N13 27°,12.00
5,C1-C2-N4-C5 173°; C2-N4-C5-C6 76°; C7-C9-C10-C11 -179°; C10-C11-N12-N13 -4°,19.31

CC(=O)N[C@H]1C[C@@H](C)[C@]2(OC(F)(F)F)[C@H](N[C@H](Cl)N2CCO)S1

conformer,shape,ΔE (kJ/mol)
1,C1-C2-N4-C5 -178°; C2-N4-C5-C6 84°; C7-C9-O10-C11 36°; C9-O10-C11-F12 163°; C17-N19-C20-C21 -63°,0.00
2,C1-C2-N4-C5 178°; C2-N4-C5-C6 89°; C7-C9-O10-C11 49°; C9-O10-C11-F12 -83°; C17-N19-C20-C21 69°,0.43
3,C1-C2-N4-C5 -14°; C2-N4-C5-C6 156°; C7-C9-O10-C11 178°; C9-O10-C11-F12 78°; C17-N19-C20-C21 -67°,1.91
4,C1-C2-N4-C5 -14°; C2-N4-C5-C6 156°; C7-C9-O10-C11 90°; C9-O10-C11-F12 -163°; C17-N19-C20-C21 40°,3.21
5,C1-C2-N4-C5 -178°; C2-N4-C5-C6 84°; C7-C9-O10-C11 36°; C9-O10-C11-F12 -77°; C17-N19-C20-C21 -60°,6.18

CC(=O)N[C@H]1C[C@H](C)CCS1

conformer,shape,ΔE (kJ/mol)
1,C1-C2-N4-C5 170°; C2-N4-C5-C6 79°; N4 on C5 axial; C8 on C7 equatorial,0.00
2,C1-C2-N4-C5 178°; C2-N4-C5-C6 126°; N4 on C5 equatorial; C8 on C7 axial,7.14
3,C1-C2-N4-C5 -13°; C2-N4-C5-C6 157°; N4 on C5 equatorial; C8 on C7 axial,12.74
4,C1-C2-N4-C5 173°; C2-N4-C5-C6 77°,15.61
5,C1-C2-N4-C5 -172°; C2-N4-C5-C6 -75°; N4 on C5 axial; C8 on C7 equatorial,15.96

CC(=O)N[C@H]1C[C@H](/C=N/O)[C@H](C)c2nonc21

conformer,shape,ΔE (kJ/mol)
1,C1-C2-N4-C5 -173°; C2-N4-C5-C6 -70°; C6-C7-C8-N9 -4°; C8-N9-O10-H27 179°,0.00
2,C1-C2-N4-C5 171°; C2-N4-C5-C6 78°; C6-C7-C8-N9 -106°; C8-N9-O10-H27 180°,0.58
3,C1-C2-N4-C5 172°; C2-N4-C5-C6 79°; C6-C7-C8-N9 114°; C8-N9-O10-H27 179°,0.70
4,C1-C2-N4-C5 172°; C2-N4-C5-C6 78°; C6-C7-C8-N9 129°; C8-N9-O10-H27 179°,3.37